Computed conformers (gas phase, atoms numbered as in the SMILES, hydrogens last, ±0.4 kJ/mol)

**CC(=O)c1nsnc1S**

conformer: shape | energy above the lowest (kJ/mol)
- 1: C1-C2-C4-N5 0°; N7-C8-S9-H13 180° | 0.00
- 2: C1-C2-C4-N5 0°; N7-C8-S9-H13 0° | 3.18
- 3: C1-C2-C4-N5 177°; N7-C8-S9-H13 0° | 29.66

**O=C([C@@H](CO)C[C@H](B(O)O)c1ccnc([N+](=O)[O-])c1)n1cccn1**

- 1: O1-C2-C3-C4 -89°; C2-C3-C4-O5 -53°; C3-C4-O5-H28 -41°; C2-C3-C6-C7 59°; C3-C6-C7-B8 -178°; hydrogen bond O5-H···N24 2.25 Å | 0.00
- 2: O1-C2-C3-C4 -67°; C2-C3-C4-O5 -177°; C3-C4-O5-H28 74°; C2-C3-C6-C7 67°; C3-C6-C7-B8 -169° | 2.10
- 3: O1-C2-C3-C4 -13°; C2-C3-C4-O5 -61°; C3-C4-O5-H28 74°; C2-C3-C6-C7 153°; C3-C6-C7-B8 -67°; hydrogen bond O5-H···O1 2.30 Å | 3.81
- 4: O1-C2-C3-C4 -106°; C2-C3-C4-O5 175°; C3-C4-O5-H28 176°; C2-C3-C6-C7 -76°; C3-C6-C7-B8 -88° | 15.60
- 5: O1-C2-C3-C4 -65°; C2-C3-C4-O5 -179°; C3-C4-O5-H28 -177°; C2-C3-C6-C7 52°; C3-C6-C7-B8 179° | 23.87

**N#C[C@@H](CC=O)CCN**

- 1: C2-C3-C4-C5 -176°; C3-C4-C5-O6 16°; C2-C3-C7-C8 -72°; C3-C7-C8-N9 -78°; C7-C8-N9-H18 -66° | 0.00
- 2: C2-C3-C4-C5 -163°; C3-C4-C5-O6 6°; C2-C3-C7-C8 63°; C3-C7-C8-N9 -179°; C7-C8-N9-H18 173° | 2.92
- 3: C2-C3-C4-C5 -163°; C3-C4-C5-O6 7°; C2-C3-C7-C8 62°; C3-C7-C8-N9 62°; C7-C8-N9-H18 49° | 3.56
- 4: C2-C3-C4-C5 -153°; C3-C4-C5-O6 -129°; C2-C3-C7-C8 -177°; C3-C7-C8-N9 -52°; C7-C8-N9-H18 168° | 3.74
- 5: C2-C3-C4-C5 -164°; C3-C4-C5-O6 6°; C2-C3-C7-C8 65°; C3-C7-C8-N9 180°; C7-C8-N9-H18 -57° | 4.15

**N#C[C@@H]1CCCC[C@@H]1S**

- 1: C7-C8-S9-H20 174°; C2 on C3 equatorial; S9 on C8 axial | 0.00
- 2: C7-C8-S9-H20 -54°; C2 on C3 equatorial; S9 on C8 axial | 6.84
- 3: C7-C8-S9-H20 66°; C2 on C3 equatorial; S9 on C8 axial | 8.77
- 4: C7-C8-S9-H20 -61° | 21.33
- 5: C7-C8-S9-H20 178° | 24.90

**N#C[C@@H]1CCCC[C@H]1S**

- 1: C7-C8-S9-H20 -177°; C2 on C3 equatorial; S9 on C8 equatorial | 0.00
- 2: C7-C8-S9-H20 -166°; C2 on C3 axial; S9 on C8 axial | 5.40
- 3: C7-C8-S9-H20 55°; C2 on C3 equatorial; S9 on C8 equatorial | 5.64
- 4: C7-C8-S9-H20 -65°; C2 on C3 axial; S9 on C8 axial | 7.43
- 5: C7-C8-S9-H20 -49°; C2 on C3 equatorial; S9 on C8 equatorial | 8.26

**CC(=O)c1ccc2cccc([N+](=O)[O-])c2c1**

- 1: C1-C2-C4-C5 178°; C10-C11-N12-O13 35° | 0.00
- 2: C1-C2-C4-C5 3°; C10-C11-N12-O13 -141° | 7.84